Reaction enthalpies from bond strengths, computed (gas phase, 298.15 K, bond dissociation enthalpies in kJ/mol, ±2 kJ/mol)

CC(=O)NC(=O)CC=O + ClCl -> O=CCC(=O)NC(=O)CCl + Cl: ΔH -106 kJ/mol
  broken: C-H in CC(=O)NC(=O)CC=O 410, Cl-Cl in ClCl 242
  formed: C-Cl in O=CCC(=O)NC(=O)CCl 327, H-Cl in Cl 431

NCC(O)C(O)C1CC1 + [H][H] -> C1CC1 + NCC(O)CO: ΔH -19 kJ/mol
  broken: C-C in NCC(O)C(O)C1CC1 400, H-H in [H][H] 435
  formed: C-H in C1CC1 455, C-H in NCC(O)CO 399